## Proton affinities, computed (isolated molecules, 298.15 K, ±0.5 kcal/mol)

### O=Cc1ncon1

ion formed	atom	proton affinity (kcal/mol)
O=Cc1noc[nH+]1	N	192.9
O=Cc1nco[nH+]1	N	185.7
[OH+]=Cc1ncon1	O	181.3

### O=Cc1nnc(C(=O)O)o1

ion formed	atom	proton affinity (kcal/mol)
O=Cc1n[nH+]c(C(=O)O)o1	N	195.4
O=Cc1[nH+]nc(C(=O)O)o1	N	194.4
O=Cc1nnc(C(O)=[OH+])o1	O	179.5
O=C(O)c1nnc(C=[OH+])o1	O	175.4
O=Cc1nnc(C(=O)[OH2+])o1	O	159.9

### O=Cc1nnco1

ion formed	atom	proton affinity (kcal/mol)
O=Cc1[nH+]nco1	N	196.1
O=Cc1n[nH+]co1	N	195.2
[OH+]=Cc1nnco1	O	177.1

### O=Cc1nocc1OC1CCc2cnnc(C(F)(F)F)c2CC1

ion formed	atom	proton affinity (kcal/mol)
O=Cc1nocc1OC1CCc2c[nH+]nc(C(F)(F)F)c2CC1	N	220.8
O=Cc1nocc1OC1CCc2cn[nH+]c(C(F)(F)F)c2CC1	N	220.6
O=Cc1[nH+]occ1OC1CCc2cnnc(C(F)(F)F)c2CC1	N	197.9
[OH+]=Cc1nocc1OC1CCc2cnnc(C(F)(F)F)c2CC1	O	191.1
O=Cc1nocc1[OH+]C1CCc2cnnc(C(F)(F)F)c2CC1	O	185.6

### O=Cc1scnc1S(=O)(=O)Nc1ccsc1

ion formed	atom	proton affinity (kcal/mol)
O=Cc1sc[nH+]c1S(=O)(=O)Nc1ccsc1	N	206.5
O=S(=O)(Nc1ccsc1)c1ncsc1C=[OH+]	O	202.8

### O=Cn1ccnn1

ion formed	atom	proton affinity (kcal/mol)
O=Cn1cc[nH+]n1	N	206.4
O=Cn1ccn[nH+]1	N	194.6
[OH+]=Cn1ccnn1	O	180.8

### O=Cn1cnc(OC(=O)c2cscc2Br)c1CBr

ion formed	atom	proton affinity (kcal/mol)
O=Cn1c[nH+]c(OC(=O)c2cscc2Br)c1CBr	N	220.5
O=Cn1cnc(OC(=[OH+])c2cscc2Br)c1CBr	O	211.5
O=C(Oc1ncn(C=[OH+])c1CBr)c1cscc1Br	O	193.4

### O=Cn1cnnc1

ion formed	atom	proton affinity (kcal/mol)
O=Cn1cn[nH+]c1	N	211.0
[OH+]=Cn1cnnc1	O	171.8